**Bond strengths, calculated (gas phase, 298.15 K, machine-learned potential, ±0.5 kcal/mol)**

**C#CCC(=N)S**

| bond | radicals formed | bond dissociation enthalpy (kcal/mol) |
| --- | --- | --- |
| C-H | [C]#CCC(=N)S + hydrogen atom ([H]) | 133.8 |
| C-C | [C]#C + [CH2]C(=N)S | 117.2 |
| N-H | C#CCC(=[N])S + hydrogen atom ([H]) | 94.2 |
| S-H | C#CCC(=N)[S] + hydrogen atom ([H]) | 87.8 |
| C-H | C#C[CH]C(=N)S + hydrogen atom ([H]) | 84.3 |
| C-S | C#CC[C]=N + sulfanyl radical ([SH]) | 78.0 |
| C-C | C#C[CH2] + N=[C]S | 75.0 |

**C#CCC(=N)c1ccc(C)cc1**

| bond | radicals formed | bond dissociation enthalpy (kcal/mol) |
| --- | --- | --- |
| C-H | [C]#CCC(=N)c1ccc(C)cc1 + hydrogen atom ([H]) | 133.6 |
| C-C | [C]#C + [CH2]C(=N)c1ccc(C)cc1 | 116.7 |
| C-H | C#CCC(=N)c1c[c]c(C)cc1 + hydrogen atom ([H]) | 112.4 |
| C-H | C#CCC(=N)c1[c]cc(C)cc1 + hydrogen atom ([H]) | 111.0 |
| C-C | C#CC[C]=N + Cc1cc[c]cc1 | 106.0 |
| C-C | C#CCC(=N)c1cc[c]cc1 + methyl radical ([CH3]) | 103.7 |
| N-H | C#CCC(=[N])c1ccc(C)cc1 + hydrogen atom ([H]) | 93.5 |
| C-H | C#CCC(=N)c1ccc([CH2])cc1 + hydrogen atom ([H]) | 90.6 |
| C-H | C#C[CH]C(=N)c1ccc(C)cc1 + hydrogen atom ([H]) | 84.0 |
| C-C | C#C[CH2] + Cc1ccc([C]=N)cc1 | 77.4 |